# Calculated reaction enthalpies from bond strengths (gas phase, 298.15 K, bond dissociation enthalpies in kcal/mol, machine-learned potential, ±0.5 kcal/mol)

C#CN1CCN(C)CC1 + F → CF + C#CN1CCNCC1
Broken: C-N in C#CN1CCN(C)CC1 80.5, F-H in F 136.3
Formed: C-F in CF 110.3, N-H in C#CN1CCNCC1 94.5
ΔH = 216.8 - 204.8 = 12.0 kcal/mol